Deprotonation enthalpies, computed (gas phase, 298.15 K, machine-learned potential, ±0.02 eV)

N#CCC=NCB(O)O:

ion formed,atom,deprotonation enthalpy (eV)
N#C[CH-]C=NCB(O)O,C,14.595
N#CCC=NCB([O-])O,O,15.137

CC(CC(F)F)OC(=O)Cc1ccncc1:

ion formed,atom,deprotonation enthalpy (eV)
CC(CC(F)F)OC(=O)[CH-]c1ccncc1,C,14.648

NC(=O)c1cnsc1Cl:

ion formed,atom,deprotonation enthalpy (eV)
[NH-]C(=O)c1cnsc1Cl,N,15.087